## Reaction energies, calculated (isolated molecules, 298.15 K, from a machine-learned potential, ±2 kJ/mol)

{"reaction": "CC(CBr)CC#N → C=C(C)CC#N + hydrogen bromide, Br", "reaction_enthalpy_kj_per_mol": 67, "delta_g_kj_per_mol": 21}
{"reaction": "CC(CBr)CC#N + chlorine, ClCl → N#CCC(CCl)CBr + hydrogen chloride, Cl", "reaction_enthalpy_kj_per_mol": -113, "delta_g_kj_per_mol": -110}
{"reaction": "ClC1C=CCCC1 + hydrogen chloride, Cl → ClC1CCCC(Cl)C1", "reaction_enthalpy_kj_per_mol": -69, "delta_g_kj_per_mol": -22}
{"reaction": "ClC1C=CCCC1 + water, O → OC1C=CCCC1 + hydrogen chloride, Cl", "reaction_enthalpy_kj_per_mol": 25, "delta_g_kj_per_mol": 27}
{"reaction": "COC(Br)CCCl → COC=CCCl + hydrogen bromide, Br", "reaction_enthalpy_kj_per_mol": 77, "delta_g_kj_per_mol": 32}
{"reaction": "COC(Br)CCCl + chlorine, ClCl → COC(Cl)(Br)CCCl + hydrogen chloride, Cl", "reaction_enthalpy_kj_per_mol": -114, "delta_g_kj_per_mol": -112}